Tautomeric equilibria, calculated (gas phase, 298.15 K, ±0.7 kcal/mol):

{"tautomer_a": "OC=COC=CCF", "tautomer_b": "O=CCOC=CCF", "delta_h_a_to_b_kcal_per_mol": -7.1, "delta_g_a_to_b_kcal_per_mol": -6.9}
{"tautomer_a": "OC(O)=c1cnc(=Cc2ccccc2)nc1", "tautomer_b": "O=C(O)c1cnc(Cc2ccccc2)nc1", "delta_h_a_to_b_kcal_per_mol": -38.2, "delta_g_a_to_b_kcal_per_mol": -38.0}
{"tautomer_a": "O=C(O)C1=CNC(=Cc2ccccc2)N=C1", "tautomer_b": "O=C(O)c1cnc(Cc2ccccc2)nc1", "delta_h_a_to_b_kcal_per_mol": -15.0, "delta_g_a_to_b_kcal_per_mol": -15.1}
{"tautomer_a": "O=C(O)C1C=NC(=Cc2ccccc2)N=C1", "tautomer_b": "O=C(O)c1cnc(Cc2ccccc2)nc1", "delta_h_a_to_b_kcal_per_mol": -28.1, "delta_g_a_to_b_kcal_per_mol": -28.0}
{"tautomer_a": "CCc1cccc(S(=O)(=O)NCN=C(C)O)c1", "tautomer_b": "CCc1cccc(S(=O)(=O)NCNC(C)=O)c1", "delta_h_a_to_b_kcal_per_mol": -16.5, "delta_g_a_to_b_kcal_per_mol": -16.2}
{"tautomer_a": "C=C(O)NCNS(=O)(=O)c1cccc(CC)c1", "tautomer_b": "CCc1cccc(S(=O)(=O)NCNC(C)=O)c1", "delta_h_a_to_b_kcal_per_mol": -27.4, "delta_g_a_to_b_kcal_per_mol": -27.4}